# Enthalpies of isomers, calculated (gas phase, 298.15 K)

## C13H10N2 (±3 kJ/mol)

isomer	relative enthalpy (kJ/mol)
N#CC[C@H]1[C@H]2[C@@H](c3ccc(C#N)cc3)[C@@H]12	247
C#Cc1cc(Cc2ccccc2)ncn1	167
N#CCc1ncccc1-c1ccccc1	12
Cc1cc(C#N)nc(-c2ccccc2)c1	0

## C8H16O2Si (±2 kJ/mol)

isomer	relative enthalpy (kJ/mol)
C#CCOCOC[Si](C)(C)C	262
C[Si](C)(C)CO/C=C/[C@H]1CO1	222
C[Si](C)(C)[C@H](O)/C=C/[C@H]1CO1	188
CC(C)(C)C(=O)/C=C/[C@H](O)[SiH3]	185
C[C@H](CC1CC1)OC(=O)C[SiH3]	151
COCC(=C=O)C[Si](C)(C)C	133
CC(=O)C[C@H]1O[C@@H]1[Si](C)(C)C	108
CC(=O)O/C=C(\C)[Si](C)(C)C	0

## C10H10ClN3O4S2 (±1.3 kJ/mol)

isomer	relative enthalpy (kJ/mol)
NC(=O)[C@]1(C=O)SCO[C@H](NC(=O)c2ccns2)[C@H]1Cl	12
NC(=O)[C@]1(C=O)SCO[C@@H](NC(=O)c2ccns2)[C@@H]1Cl	7
NC(=O)[C@]1(C=O)SCO[C@H](NC(=O)c2ccns2)[C@@H]1Cl	1
NC(=O)[C@]1(C=O)SCO[C@@H](NC(=O)c2ccns2)[C@H]1Cl	0

## C14H20N2S2 (±1.2 kJ/mol)

isomer	relative enthalpy (kJ/mol)
CC(C)[C@H]1C[C@]2(S)C[C@H](/N=C\c3ccns3)C[C@@H]12	128
CC(C)[C@H]1C[C@]2(S)C[C@@H](/N=C\c3ccns3)C[C@@H]12	123
CC(C)[C@H]1C[C@@]2(S)C[C@H](/N=C\c3ccns3)C[C@H]12	104
CC(C)[C@H]1C[C@@]2(S)C[C@H](/N=C/c3ccns3)C[C@@H]12	0

## C6H12BNO2 (±0.8 kJ/mol)

isomer	relative enthalpy (kJ/mol)
C/N=C(\CB(O)O)C1CC1	15
C/N=C(/CB(O)O)C1CC1	0

## C6H12O3 (±1.7 kJ/mol)

isomer	relative enthalpy (kJ/mol)
CCC(=O)OCCOC	53
CCOC(=O)CCOC	48
CCCC(=O)OCCO	7
CC(C)COC(=O)CO	2
CCCOC(=O)CCO	0